# Reaction energies (computed, gas phase, 298.15 K, machine-learned potential, ±0.7 kcal/mol)

| reaction | type | ΔH (kcal/mol) | ΔG (kcal/mol) |
| --- | --- | --- | --- |
| CSc1cnnc(Cl)n1 + chlorine (ClCl) = ClCSc1cnnc(Cl)n1 + hydrogen chloride (Cl) | chlorination of a saturated carbon | -24.2 | -23.4 |
| CSc1cnnc(Cl)n1 + chlorine (ClCl) = CSc1nc(Cl)nnc1Cl + hydrogen chloride (Cl) | chlorination of the aromatic ring | -28.3 | -27.6 |
| CSc1cnnc(Cl)n1 + hydrogen peroxide (OO) = CS(=O)c1cnnc(Cl)n1 + water (O) | oxidation of the sulfur atom with hydrogen peroxide | -43.3 | -41.9 |
| CSc1cnnc(Cl)n1 + nitric acid (O[N+](=O)[O-]) = CSc1nc(Cl)nnc1[N+](=O)[O-] + water (O) | nitration of the aromatic ring with nitric acid | -19.5 | -18.5 |
| NS(=O)(=O)c1cnoc1 + chlorine (ClCl) = NS(=O)(=O)c1cnoc1Cl + hydrogen chloride (Cl) | chlorination of the aromatic ring | -24.5 | -23.7 |
| NS(=O)(=O)c1cnoc1 + nitric acid (O[N+](=O)[O-]) = NS(=O)(=O)c1cnoc1[N+](=O)[O-] + water (O) | nitration of the aromatic ring with nitric acid | -17.6 | -15.4 |
| NS(=O)(=O)c1cnoc1 + chlorine (ClCl) = NS(=O)(=O)c1conc1Cl + hydrogen chloride (Cl) | chlorination of the aromatic ring | -25.0 | -24.0 |
| NS(=O)(=O)c1cnoc1 + nitric acid (O[N+](=O)[O-]) = NS(=O)(=O)c1conc1[N+](=O)[O-] + water (O) | nitration of the aromatic ring with nitric acid | -19.4 | -17.2 |
| NC(=O)C1CCN(c2ccccc2)C(=O)C1 + chlorine (ClCl) = NC(=O)C1CCN(c2ccccc2)C(=O)C1Cl + hydrogen chloride (Cl) | chlorination of a saturated carbon | -26.2 | -25.7 |
| NC(=O)C1CCN(c2ccccc2)C(=O)C1 + nitric acid (O[N+](=O)[O-]) = NC(=O)C1CCN(c2cccc([N+](=O)[O-])c2)C(=O)C1 + water (O) | nitration of the aromatic ring with nitric acid | -30.7 | -29.6 |
| NC(=O)C1CCN(c2ccccc2)C(=O)C1 + water (O) = ammonia (N) + O=C(O)C1CCN(c2ccccc2)C(=O)C1 | hydrolysis of the C(=O)-N bond | 1.5 | 1.2 |
| NC(=O)C1CCN(c2ccccc2)C(=O)C1 + nitric acid (O[N+](=O)[O-]) = NC(=O)C1CCN(c2ccccc2[N+](=O)[O-])C(=O)C1 + water (O) | nitration of the aromatic ring with nitric acid | -28.8 | -27.4 |
| CC(=O)CC=CC(=O)CC(C)C + hydroxylamine (NO) = CC(=O)CC=CC(CC(C)C)=NO + water (O) | oxime formation | -12.3 | -10.2 |
| CC(=O)CC=CC(=O)CC(C)C + chlorine (ClCl) = CC(=O)CC=CC(=O)C(Cl)C(C)C + hydrogen chloride (Cl) | chlorination of a saturated carbon | -27.5 | -26.8 |
| CC(=O)CC=CC(=O)CC(C)C + methylamine (CN) = CN=C(C=CCC(C)=O)CC(C)C + water (O) | imine formation with methylamine | 0.6 | 2.0 |
| CC(=O)CC=CC(=O)CC(C)C + methane (C) = ethane (CC) + CCCC(=O)C=CCC(C)=O | exchange of groups with methane | 4.3 | 2.8 |
| CSCC(F)OC(F)(F)F + chlorine (ClCl) = CSCC(F)(Cl)OC(F)(F)F + hydrogen chloride (Cl) | chlorination of a saturated carbon | -25.2 | -24.1 |
| CSCC(F)OC(F)(F)F + hydrogen peroxide (OO) = CS(=O)CC(F)OC(F)(F)F + water (O) | oxidation of the sulfur atom with hydrogen peroxide | -50.3 | -48.7 |
| CSCC(F)OC(F)(F)F + chlorine (ClCl) = CSC(Cl)C(F)OC(F)(F)F + hydrogen chloride (Cl) | chlorination of a saturated carbon | -24.7 | -23.7 |
| CSCC(F)OC(F)(F)F + methane (C) = CC(F)OC(F)(F)F + dimethyl sulfide (CSC) | exchange of groups with methane | 1.6 | -0.3 |
| COC1CCN(C2CC2)CC1 + chlorine (ClCl) = COC1(Cl)CCN(C2CC2)CC1 + hydrogen chloride (Cl) | chlorination of a saturated carbon | -35.8 | -34.5 |
| COC1CCN(C2CC2)CC1 + chlorine (ClCl) = COC1CCN(C2CC2Cl)CC1 + hydrogen chloride (Cl) | chlorination of a saturated carbon | -28.4 | -28.0 |
| COC1CCN(C2CC2)CC1 + hydrogen ([H][H]) = CCCN1CCC(OC)CC1 | opening of the three-membered ring with hydrogen | -33.9 | -26.1 |
| C=CC1CCC(S(C)(=O)=O)C1 + bromine (BrBr) = CS(=O)(=O)C1CCC(C(Br)CBr)C1 | addition of bromine to the C=C bond | -29.0 | -16.9 |
| C=CC1CCC(S(C)(=O)=O)C1 + chlorine (ClCl) = C=CC1CCC(S(C)(=O)=O)C1Cl + hydrogen chloride (Cl) | chlorination of a saturated carbon | -30.4 | -29.7 |
| C=CC1CCC(S(C)(=O)=O)C1 + 1,3-butadiene (C=CC=C) = CS(=O)(=O)C1CCC(C2CC=CCC2)C1 | Diels-Alder reaction with 1,3-butadiene | -39.4 | -24.3 |
| C=CC1CCC(S(C)(=O)=O)C1 + chlorine (ClCl) = C=CC1(Cl)CCC(S(C)(=O)=O)C1 + hydrogen chloride (Cl) | chlorination of a saturated carbon | -32.1 | -31.0 |
| CS(=O)(=O)c1ncno1 + nitric acid (O[N+](=O)[O-]) = CS(=O)(=O)c1nc([N+](=O)[O-])no1 + water (O) | nitration of the aromatic ring with nitric acid | -15.4 | -14.1 |
| CS(=O)(=O)c1ncno1 + chlorine (ClCl) = CS(=O)(=O)c1nc(Cl)no1 + hydrogen chloride (Cl) | chlorination of the aromatic ring | -24.5 | -23.9 |
| CS(=O)(=O)c1ncno1 + chlorine (ClCl) = O=S(=O)(CCl)c1ncno1 + hydrogen chloride (Cl) | chlorination of a saturated carbon | -21.2 | -20.5 |
| C=CCOC=CC(C)C + bromine (BrBr) = CC(C)C=COCC(Br)CBr | addition of bromine to the C=C bond | -29.8 | -18.0 |
| C=CCOC=CC(C)C + hydrogen ([H][H]) = CCCOC=CC(C)C | hydrogenation of the C=C bond | -31.7 | -23.1 |
| C=CCOC=CC(C)C + chlorine (ClCl) = C=CCOC=CC(C)(C)Cl + hydrogen chloride (Cl) | chlorination of a saturated carbon | -32.4 | -31.2 |
| C=CCOC=CC(C)C + water (O) = C=CCOC(O)CC(C)C | addition of water to the C=C bond | -15.4 | -3.9 |
| NC(=O)C1CC1C=Cc1ccc(Cl)cc1 + methane (C) = C=CC1CC1C(N)=O + Cc1ccc(Cl)cc1 | exchange of groups with methane | 7.2 | 3.7 |
| NC(=O)C1CC1C=Cc1ccc(Cl)cc1 + methane (C) = CC1CC1C=Cc1ccc(Cl)cc1 + formamide (NC=O) | exchange of groups with methane | 10.7 | 8.3 |
| NC(=O)C1CC1C=Cc1ccc(Cl)cc1 + water (O) = NC(=O)C1CC1C(O)Cc1ccc(Cl)cc1 | addition of water to the C=C bond | -8.9 | 3.9 |
| NC(=O)C1CC1C=Cc1ccc(Cl)cc1 + chlorine (ClCl) = NC(=O)C1CC1C=Cc1ccc(Cl)cc1Cl + hydrogen chloride (Cl) | chlorination of the aromatic ring | -27.3 | -26.8 |
| C=Cc1ccnc(OC(F)(F)F)n1 + hydrogen bromide (Br) = CC(Br)c1ccnc(OC(F)(F)F)n1 | addition of hydrogen bromide to the C=C bond | -14.9 | -4.0 |
| C=Cc1ccnc(OC(F)(F)F)n1 + hydrogen chloride (Cl) = CC(Cl)c1ccnc(OC(F)(F)F)n1 | addition of hydrogen chloride to the C=C bond | -13.2 | -2.3 |
| C=Cc1ccnc(OC(F)(F)F)n1 + water (O) = OCCc1ccnc(OC(F)(F)F)n1 | addition of water to the C=C bond | -8.6 | 2.9 |
| C=Cc1ccnc(OC(F)(F)F)n1 + nitric acid (O[N+](=O)[O-]) = C=Cc1cc([N+](=O)[O-])nc(OC(F)(F)F)n1 + water (O) | nitration of the aromatic ring with nitric acid | -25.1 | -23.7 |